Calculated bond lengths and angles of FC[C@H]1CC[C@@H](C2CC2)C1 (gas phase, atoms numbered as in the SMILES, hydrogens last):

| bond | length (Å) |
| --- | --- |
| F1-C2 | 1.391 |
| C2-C3 | 1.505 |
| C3-C4 | 1.546 |
| C4-C5 | 1.544 |
| C5-C6 | 1.534 |
| C6-C7 | 1.500 |
| C7-C8 | 1.501 |
| C8-C9 | 1.506 |
| C6-C10 | 1.527 |
| C10-C3 | 1.527 |
| C9-C7 | 1.502 |

| angle | value (degrees) |
| --- | --- |
| F1-C2-C3 | 110.5 |
| C2-C3-C4 | 111.6 |
| C2-C3-C10 | 114.5 |
| C4-C3-C10 | 104.5 |
| C3-C4-C5 | 105.9 |
| C4-C5-C6 | 105.6 |
| C5-C6-C7 | 114.1 |
| C5-C6-C10 | 102.5 |
| C7-C6-C10 | 114.7 |
| C6-C7-C8 | 119.7 |
| C6-C7-C9 | 119.8 |
| C8-C7-C9 | 60.2 |
| C7-C8-C9 | 59.9 |
| C8-C9-C7 | 59.9 |